## Deprotonation enthalpies, calculated (gas phase, 298.15 K, machine-learned potential, ±0.5 kcal/mol)

### CSc1nccc(C(N)=O)n1

ion formed: atom | deprotonation enthalpy (kcal/mol)
CSc1nccc(C([NH-])=O)n1: N | 353.2

### CSc1nccc(CN)n1

CSc1nccc(C[NH-])n1: N | 381.0

### CSc1nccc(O)n1

CSc1nccc([O-])n1: O | 334.2